**Bond dissociation enthalpies, calculated (gas phase, 298.15 K, some bonds left out, ±2 kJ/mol)**

**NCCC(O)(O)OC(F)(F)F**

bond: radicals formed | bond dissociation enthalpy (kJ/mol)
- C-F: NCCC(O)(O)O[C](F)F + fluorine atom ([F]) | 533.2
- O-H: NCCC([O])(O)OC(F)(F)F + hydrogen atom ([H]) | 475.7
- C-O: NCC[C](O)OC(F)(F)F + hydroxyl radical ([OH]) | 445.6
- C-O: NCCC([O])(O)O + F[C](F)F | 444.5
- C-O: NCC[C](O)O + [O]C(F)(F)F | 433.7
- C-H: NC[CH]C(O)(O)OC(F)(F)F + hydrogen atom ([H]) | 431.6
- N-H: [NH]CCC(O)(O)OC(F)(F)F + hydrogen atom ([H]) | 423.3
- C-C: [CH2]CN + O[C](O)OC(F)(F)F | 411.7
- C-H: N[CH]CC(O)(O)OC(F)(F)F + hydrogen atom ([H]) | 395.2
- C-C: [CH2]N + [CH2]C(O)(O)OC(F)(F)F | 384.1
- C-N: amino radical ([NH2]) + [CH2]CC(O)(O)OC(F)(F)F | 381.4

**Nc1ccc(CC(O)(O)C(=O)O)cc1**

- C-H: Nc1[c]cc(CC(O)(O)C(=O)O)cc1 + hydrogen atom ([H]) | 473.4
- C-H: Nc1c[c]c(CC(O)(O)C(=O)O)cc1 + hydrogen atom ([H]) | 471.9
- O-H: Nc1ccc(CC(O)(O)C([O])=O)cc1 + hydrogen atom ([H]) | 463.2
- C-O: Nc1ccc(CC(O)(O)[C]=O)cc1 + hydroxyl radical ([OH]) | 458.0
- C-C: Nc1cc[c]cc1 + [CH2]C(O)(O)C(=O)O | 444.2
- C-N: amino radical ([NH2]) + O=C(O)C(O)(O)Cc1cc[c]cc1 | 437.0
- C-H: Nc1ccc([CH]C(O)(O)C(=O)O)cc1 + hydrogen atom ([H]) | 382.4
- N-H: [NH]c1ccc(CC(O)(O)C(=O)O)cc1 + hydrogen atom ([H]) | 379.7
- C-C: Nc1ccc(C[C](O)O)cc1 + O=[C]O | 362.9
- C-O: Nc1ccc(C[C](O)C(=O)O)cc1 + hydroxyl radical ([OH]) | 356.5
- C-C: [CH2]c1ccc(N)cc1 + O=C(O)[C](O)O | 279.5

**Nc1ccc(CC(O)(O)C(F)(F)F)cc1**

- C-F: Nc1ccc(CC(O)(O)[C](F)F)cc1 + fluorine atom ([F]) | 533.9
- C-H: Nc1[c]cc(CC(O)(O)C(F)(F)F)cc1 + hydrogen atom ([H]) | 474.2
- C-H: Nc1c[c]c(CC(O)(O)C(F)(F)F)cc1 + hydrogen atom ([H]) | 471.2
- O-H: Nc1ccc(CC([O])(O)C(F)(F)F)cc1 + hydrogen atom ([H]) | 461.5
- C-C: Nc1cc[c]cc1 + [CH2]C(O)(O)C(F)(F)F | 449.9
- C-N: amino radical ([NH2]) + OC(O)(Cc1cc[c]cc1)C(F)(F)F | 438.4
- C-O: Nc1ccc(C[C](O)C(F)(F)F)cc1 + hydroxyl radical ([OH]) | 416.6
- C-C: Nc1ccc(C[C](O)O)cc1 + F[C](F)F | 398.5
- N-H: [NH]c1ccc(CC(O)(O)C(F)(F)F)cc1 + hydrogen atom ([H]) | 383.4
- C-H: Nc1ccc([CH]C(O)(O)C(F)(F)F)cc1 + hydrogen atom ([H]) | 381.6
- C-C: [CH2]c1ccc(N)cc1 + O[C](O)C(F)(F)F | 330.9

**Nc1ccc(CC(O)(O)CC(=O)O)cc1**

- C-H: Nc1[c]cc(CC(O)(O)CC(=O)O)cc1 + hydrogen atom ([H]) | 473.7
- C-H: Nc1c[c]c(CC(O)(O)CC(=O)O)cc1 + hydrogen atom ([H]) | 470.7
- O-H: Nc1ccc(CC(O)(O)CC([O])=O)cc1 + hydrogen atom ([H]) | 465.2
- C-O: Nc1ccc(CC(O)(O)C[C]=O)cc1 + hydroxyl radical ([OH]) | 462.2
- O-H: Nc1ccc(CC([O])(O)CC(=O)O)cc1 + hydrogen atom ([H]) | 454.5
- C-C: Nc1cc[c]cc1 + [CH2]C(O)(O)CC(=O)O | 445.0
- C-N: amino radical ([NH2]) + O=C(O)CC(O)(O)Cc1cc[c]cc1 | 436.1
- C-O: Nc1ccc(C[C](O)CC(=O)O)cc1 + hydroxyl radical ([OH]) | 419.1
- C-H: Nc1ccc(CC(O)(O)[CH]C(=O)O)cc1 + hydrogen atom ([H]) | 411.7
- C-C: [CH2]C(O)(O)Cc1ccc(N)cc1 + O=[C]O | 400.8
- N-H: [NH]c1ccc(CC(O)(O)CC(=O)O)cc1 + hydrogen atom ([H]) | 379.1
- C-H: Nc1ccc([CH]C(O)(O)CC(=O)O)cc1 + hydrogen atom ([H]) | 377.2
- C-C: Nc1ccc(C[C](O)O)cc1 + [CH2]C(=O)O | 362.3
- C-C: [CH2]c1ccc(N)cc1 + O=C(O)C[C](O)O | 317.3

**O=C(O)C(O)(O)C[SiH3]**

- C-O: O=[C]C(O)(O)C[SiH3] + hydroxyl radical ([OH]) | 460.7
- O-H: [O]C(O)(C[SiH3])C(=O)O + hydrogen atom ([H]) | 448.3
- C-H: O=C(O)C(O)(O)[CH][SiH3] + hydrogen atom ([H]) | 413.6
- Si-H: O=C(O)C(O)(O)C[SiH2] + hydrogen atom ([H]) | 388.2
- C-Si: [CH2]C(O)(O)C(=O)O + [SiH3] | 366.7
- C-C: O=[C]O + O[C](O)C[SiH3] | 366.4
- C-O: O=C(O)[C](O)C[SiH3] + hydroxyl radical ([OH]) | 345.2
- C-C: O=C(O)[C](O)O + [CH2][SiH3] | 318.5

**O=C(O)CCC(O)(O)c1ccc([N+](=O)[O-])cc1**

- C-H: O=C(O)CCC(O)(O)c1c[c]c([N+](=O)[O-])cc1 + hydrogen atom ([H]) | 482.8
- C-H: O=C(O)CCC(O)(O)c1[c]cc([N+](=O)[O-])cc1 + hydrogen atom ([H]) | 476.2
- C-O: O=[C]CCC(O)(O)c1ccc([N+](=O)[O-])cc1 + hydroxyl radical ([OH]) | 466.8
- O-H: [O]C(=O)CCC(O)(O)c1ccc([N+](=O)[O-])cc1 + hydrogen atom ([H]) | 466.4
- O-H: [O]C(O)(CCC(=O)O)c1ccc([N+](=O)[O-])cc1 + hydrogen atom ([H]) | 456.7
- C-C: O=C(O)CC[C](O)O + O=[N+]([O-])c1cc[c]cc1 | 420.6
- C-H: O=C(O)C[CH]C(O)(O)c1ccc([N+](=O)[O-])cc1 + hydrogen atom ([H]) | 417.9
- C-C: O=[C]O + [CH2]CC(O)(O)c1ccc([N+](=O)[O-])cc1 | 400.0
- C-H: O=C(O)[CH]CC(O)(O)c1ccc([N+](=O)[O-])cc1 + hydrogen atom ([H]) | 395.6
- C-C: [CH2]C(=O)O + [CH2]C(O)(O)c1ccc([N+](=O)[O-])cc1 | 377.5
- C-O: O=C(O)CC[C](O)c1ccc([N+](=O)[O-])cc1 + hydroxyl radical ([OH]) | 356.8
- C-C: [CH2]CC(=O)O + O=[N+]([O-])c1ccc([C](O)O)cc1 | 327.4

**O=C(O)CCC(O)(O)c1ccncc1**

- C-H: O=C(O)CCC(O)(O)c1[c]cncc1 + hydrogen atom ([H]) | 476.8
- C-O: O=[C]CCC(O)(O)c1ccncc1 + hydroxyl radical ([OH]) | 465.4
- O-H: [O]C(=O)CCC(O)(O)c1ccncc1 + hydrogen atom ([H]) | 464.6
- O-H: [O]C(O)(CCC(=O)O)c1ccncc1 + hydrogen atom ([H]) | 458.2
- C-H: O=C(O)CCC(O)(O)c1c[c]ncc1 + hydrogen atom ([H]) | 449.0
- C-H: O=C(O)C[CH]C(O)(O)c1ccncc1 + hydrogen atom ([H]) | 418.0
- C-C: O=C(O)CC[C](O)O + [c]1ccncc1 | 414.6
- C-C: O=[C]O + [CH2]CC(O)(O)c1ccncc1 | 396.3
- C-H: O=C(O)[CH]CC(O)(O)c1ccncc1 + hydrogen atom ([H]) | 395.0
- C-C: [CH2]C(=O)O + [CH2]C(O)(O)c1ccncc1 | 377.1
- C-O: O=C(O)CC[C](O)c1ccncc1 + hydroxyl radical ([OH]) | 363.0
- C-C: [CH2]CC(=O)O + O[C](O)c1ccncc1 | 334.8

**O=[N+]([O-])C(O)(O)Cc1cccs1**

- C-H: O=[N+]([O-])C(O)(O)Cc1cc[c]s1 + hydrogen atom ([H]) | 493.0
- C-H: O=[N+]([O-])C(O)(O)Cc1[c]ccs1 + hydrogen atom ([H]) | 485.8
- C-H: O=[N+]([O-])C(O)(O)Cc1c[c]cs1 + hydrogen atom ([H]) | 484.7
- C-C: [CH2]C(O)(O)[N+](=O)[O-] + [c]1cccs1 | 464.6
- O-H: [O]C(O)(Cc1cccs1)[N+](=O)[O-] + hydrogen atom ([H]) | 460.0
- C-O: O=[N+]([O-])[C](O)Cc1cccs1 + hydroxyl radical ([OH]) | 378.9
- C-H: O=[N+]([O-])C(O)(O)[CH]c1cccs1 + hydrogen atom ([H]) | 374.3
- C-C: O=[N+]([O-])[C](O)O + [CH2]c1cccs1 | 261.3
- C-N: O=[N+][O-] + O[C](O)Cc1cccs1 | 254.6